Geometry, calculated (gas phase, Å, at the energy minimum)

28
C8H17NO2
C 0.237 -1.373 1.824
H 1.498 -0.334 -0.394
H -0.144 2.846 -1.528
H 0.522 -0.389 -3.040
H -1.542 -3.880 0.886
C -0.488 2.194 0.510
N 0.679 0.557 -2.706
H -0.261 -1.238 2.787
C -0.031 1.088 1.453
C -0.051 0.705 -1.449
H 1.038 1.211 1.660
C 0.009 -2.796 1.363
C 0.204 2.073 -0.843
H 0.576 -3.001 0.451
H -1.335 -0.442 0.720
H -0.288 3.173 0.948
H -0.550 1.164 2.411
C -0.259 -0.300 0.858
H 0.355 -3.489 2.134
O 0.010 1.358 -3.700
H -1.130 0.594 -1.626
H 0.711 1.933 -4.012
H 1.284 2.198 -0.723
O -1.385 -2.966 1.128
H 0.191 -1.373 -0.964
H 1.309 -1.238 1.996
H -1.570 2.125 0.371
C 0.411 -0.403 -0.511

Structure: OCC[C@H]1CCC[C@@H](NO)C1

46
C16H22N6O2
H -2.700 -3.739 2.082
C -0.760 -2.051 3.173
N 3.684 5.997 -2.566
C 2.323 1.262 -0.612
C 1.650 7.021 -2.293
C 1.264 0.890 0.186
H 4.192 0.506 -1.427
C -2.124 -3.747 -0.613
N 2.253 -1.295 0.478
H 0.432 1.534 0.425
H 0.417 -3.036 0.086
C 0.204 -2.101 2.003
H -4.265 -3.458 -0.531
H -3.691 -4.232 -2.001
H 1.205 -2.379 2.328
H 0.521 3.315 -1.198
C -3.463 -3.455 -1.267
O -3.513 -2.169 -1.872
H -2.221 -0.733 2.315
H -0.731 -3.028 3.663
H 0.084 5.876 -1.350
C -1.702 -2.746 0.458
C 1.967 4.829 -1.554
H -2.164 -4.752 -0.179
C -0.281 -3.056 0.923
H 3.340 2.768 -1.554
H -2.857 -1.769 3.580
N 3.291 -0.921 -0.296
C 1.542 3.551 -0.887
O 0.259 -0.750 1.487
C 1.296 -0.415 0.703
N 3.223 4.891 -1.995
N 2.432 2.478 -1.225
H 1.083 7.924 -2.462
H 1.509 3.728 0.197
C 3.329 0.283 -0.813
C -2.184 -1.745 2.722
C 1.109 5.909 -1.689
H -1.354 -3.779 -1.391
H -0.249 -4.068 1.341
H -2.838 -2.137 -2.552
N 2.922 7.057 -2.717
C -2.652 -2.730 1.654
H -1.707 -1.748 0.012
H -0.413 -1.313 3.896
H -3.662 -2.469 1.335

Structure: OCC[C@H]1CCC[C@H](Oc2cc(NCc3ccnnn3)cnn2)C1

46
C16H22N6O2
C -1.152 -5.907 2.560
H 1.189 2.598 1.092
C 2.325 3.342 -0.589
H 2.308 1.414 0.402
H -0.953 3.154 -0.147
O 0.230 5.599 -4.297
N -2.191 -5.290 3.118
H -1.589 -3.546 2.026
C 1.140 -3.028 0.204
H -1.781 -8.940 3.823
H 0.727 -4.984 2.243
H -1.074 6.828 -3.250
H 2.793 2.933 -1.489
H 0.604 3.503 -2.747
C 0.208 -0.566 0.089
C -0.107 -2.793 0.829
H -1.211 5.438 -1.255
C -1.843 -7.889 3.584
C 1.615 2.218 0.159
H 0.952 4.923 -0.084
H -1.524 -1.198 1.197
C -0.498 2.766 -1.065
H 1.887 5.220 -1.545
H -1.682 4.517 -2.671
H 1.595 -4.008 0.200
N -2.882 -7.239 4.130
H 0.541 6.607 -2.590
N -0.816 -3.797 1.429
C 0.192 3.904 -1.815
C 1.354 4.449 -0.987
H -0.486 5.177 -4.774
N -3.039 -5.957 3.892
H -0.091 -7.781 2.332
C -0.289 6.089 -3.067
C -0.581 -1.499 0.763
C 0.484 1.674 -0.693
N 1.375 -0.840 -0.482
C -0.230 -5.076 1.712
H -0.026 -5.626 0.789
C -0.825 4.984 -2.173
O -0.279 0.683 0.024
H -1.301 2.342 -1.671
C -0.927 -7.259 2.775
H 3.130 3.747 0.026
H 0.894 1.208 -1.591
N 1.833 -2.093 -0.416

Structure: OCC[C@H]1CCC[C@@H](Oc2cc(NCc3ccnnn3)cnn2)C1

47
C16H29NO
C -1.216 0.062 2.660
H -1.434 -1.701 -3.788
O 0.028 -0.874 -5.009
H -2.421 -0.278 -1.183
C 0.489 0.055 0.644
H 0.517 -3.253 -0.257
H 2.432 -0.482 1.447
H 2.787 1.558 0.977
C 1.585 -0.978 0.970
H -3.344 0.127 2.802
C 1.196 2.895 1.598
H -1.217 0.404 3.699
H 2.808 -2.504 0.070
N -2.896 -0.226 0.823
C -0.242 -1.534 -1.287
H -3.821 0.063 0.536
H 2.568 -1.109 -0.948
H -0.933 -1.512 0.678
C 2.061 -1.772 -0.243
C 0.904 -2.485 -0.933
C -0.653 -0.733 -0.036
C 1.072 1.167 -0.252
C -1.951 0.054 -0.255
H -1.119 -2.155 -1.510
H -1.751 1.129 -0.370
H 1.019 3.923 1.279
C 1.976 2.125 0.519
H 1.100 -0.476 -2.646
H 0.262 1.737 -0.715
C 0.018 0.698 1.996
H 2.450 2.819 -0.176
H -0.402 -0.018 -5.041
H -0.508 0.219 -2.553
H -2.643 1.529 2.007
H 0.842 0.534 2.702
C -0.138 2.218 1.898
C -2.581 0.435 2.086
H 1.177 -1.674 1.712
H 1.258 -3.004 -1.827
H 1.787 2.951 2.514
C -0.355 -1.511 -3.800
H -0.860 2.475 1.122
H -1.123 -1.025 2.698
H 1.636 0.730 -1.073
C 0.042 -0.727 -2.561
H -0.550 2.602 2.835
H 0.144 -2.479 -3.810

Structure: OCC[C@H]1CCC[C@]23CCCC[C@H]2CCNC[C@@H]13

47
C16H29NO
H 0.544 -0.621 -3.920
H -0.250 -1.509 -1.776
H -0.655 2.200 -1.672
C 1.001 -0.255 -2.999
C 1.896 -0.913 -0.307
H -2.136 0.275 -0.418
H -0.893 0.096 -2.051
H -2.185 2.656 0.148
C -0.229 2.354 -0.678
H 1.177 0.813 -3.150
H 0.069 3.404 -0.632
C 0.995 1.466 -0.500
H -4.553 1.025 2.389
H -1.319 -1.652 1.945
O -4.492 1.105 0.316
H 3.298 0.381 -1.366
H 1.215 -1.025 2.884
C -2.654 0.386 1.641
H 2.162 -2.047 -2.817
H -3.582 2.339 1.716
C -0.635 -1.676 1.093
H -0.924 2.424 1.352
H -3.021 -0.640 1.630
H 2.242 -2.421 2.631
H 3.034 -0.720 -3.565
H 3.798 -1.289 -1.225
H 2.619 0.124 1.461
C 2.477 -0.898 1.104
H 1.481 1.716 0.449
C -1.289 2.078 0.378
C 0.025 -0.451 -1.837
H 0.144 0.236 1.569
H 1.564 -1.940 -0.469
C 0.635 -0.031 -0.487
H 3.471 -1.347 1.058
C 1.612 -1.698 2.114
C -0.349 -0.223 0.702
H -5.286 1.640 0.287
C 2.931 -0.647 -1.398
H 0.281 -3.225 2.033
H -1.156 -2.188 0.278
C 2.331 -0.967 -2.766
C -1.646 0.595 0.504
H 1.717 1.690 -1.282
N 0.562 -2.456 1.443
H -2.160 0.544 2.606
C -3.867 1.292 1.581

Structure: OCC[C@H]1CCC[C@@]23CCCC[C@H]2CCNC[C@H]13

38
C13H24O
H 3.420 -0.488 -1.928
H 1.090 -0.891 0.226
C 3.131 -0.288 0.205
C -2.571 0.540 -1.568
C -3.505 -0.564 -1.097
H -3.649 0.132 0.924
H -1.111 -1.397 0.573
C -1.282 0.395 1.714
C 0.105 0.223 2.331
H -1.999 0.092 2.483
H -3.434 -1.610 0.842
H 1.878 1.757 -1.024
H 1.412 0.290 -1.870
C 1.310 0.774 1.572
C 3.582 -1.064 -1.019
H 1.173 1.844 1.388
H -2.497 0.631 -2.652
H -0.426 2.029 -0.179
H -2.911 1.504 -1.176
C 1.231 0.875 -0.966
C -0.227 1.318 -0.984
H -4.561 -0.350 -1.260
H 3.715 0.637 0.259
H -3.266 -1.494 -1.619
H 0.085 0.692 3.318
H 4.655 -1.266 -0.950
H -0.397 1.869 -1.913
H 0.269 -0.846 2.507
O 2.858 -2.273 -1.207
H -1.488 1.454 1.528
C -1.610 -0.431 0.465
H -0.814 -0.652 -1.527
H 3.389 -0.866 1.100
C -3.139 -0.668 0.380
H 2.172 0.698 2.240
C 1.640 0.053 0.254
C -1.229 0.168 -0.932
H 3.001 -2.827 -0.437

Structure: OCC[C@H]1CCC[C@H]2CCC[C@H]2CC1